Calculated acidities (gas phase, 298.15 K, machine-learned potential, ±0.6 kcal/mol):

**COC(=O)c1cccc(C(=O)OCC(N)=O)c1**

ion formed: atom, deprotonation enthalpy (kcal/mol)
COC(=O)c1cccc(C(=O)OCC([NH-])=O)c1: N, 350.9
COC(=O)c1cccc(C(=O)O[CH-]C(N)=O)c1: C, 362.7

**COC(=O)c1cccc(C(=O)OCC=O)c1**

COC(=O)c1cccc(C(=O)O[CH-]C=O)c1: C, 350.7

**COC(=O)c1cccc(C(=O)OCNC(C)=O)c1**

COC(=O)c1cccc(C(=O)OC[N-]C(C)=O)c1: N, 350.4
[CH2-]C(=O)NCOC(=O)c1cccc(C(=O)OC)c1: C, 367.9

**COC(=O)c1cccc(C(=O)OCOC(C)=O)c1**

[CH2-]C(=O)OCOC(=O)c1cccc(C(=O)OC)c1: C, 360.4

**COCOC(=O)c1cccc(C(=O)O)c1**

COCOC(=O)c1cccc(C(=O)[O-])c1: O, 334.6